## Calculated tautomers (isolated molecules, 298.15 K, machine-learned potential, ±0.4 kcal/mol)

| tautomer A | tautomer B | ΔH (A to B) (kcal/mol) | ΔG (A to B) (kcal/mol) | B at equilibrium (%) |
| --- | --- | --- | --- | --- |
| CCC(=O)C=CO | CCC(=O)CC=O | 4.6 | 3.4 | <1 |
| CC=C(O)CC=O | CCC(=O)CC=O | -8.8 | -9.3 | >99 |
| CC=C(O)C=CO | CCC(=O)CC=O | -11.9 | -12.3 | >99 |
| CCC(O)=CC=O | CCC(=O)CC=O | 3.8 | 2.4 | 2 |
| CC=C(O)CC=[N+]=[N-] | CCC(=O)CC=[N+]=[N-] | -10.4 | -10.2 | >99 |
| CCC(O)=CC=[N+]=[N-] | CCC(=O)CC=[N+]=[N-] | -5.9 | -6.4 | >99 |
| CC=C(O)C=C[NH+]=[N-] | CCC(=O)CC=[N+]=[N-] | -35.6 | -35.9 | >99 |
| CCC(=O)C=C[NH+]=[N-] | CCC(=O)CC=[N+]=[N-] | -27.8 | -28.7 | >99 |
| CC=C(O)CC=C(C)O | CCC(=O)CCC(C)=O | -21.8 | -22.2 | >99 |
| C=C(O)CC=C(O)CC | CCC(=O)CCC(C)=O | -23.2 | -24.3 | >99 |
| CC=C(O)CCC(C)=O | CCC(=O)CCC(C)=O | -10.3 | -10.7 | >99 |
| CCC(=O)CC=C(C)O | CCC(=O)CCC(C)=O | -9.1 | -10.2 | >99 |
| CCC(O)=CN(C)C | CCC(=O)CN(C)C | -5.9 | -6.2 | >99 |
| CC=C(O)CN(C)C | CCC(=O)CN(C)C | -6.7 | -7.1 | >99 |
| CCC(O)C=S | CCC(=O)CS | -13.2 | -14.2 | >99 |
| CCC(O)=CS | CCC(=O)CS | -6.0 | -6.7 | >99 |
| CC=C(O)CS | CCC(=O)CS | -8.9 | -9.5 | >99 |
| CC=C(O)CCC | CCCC(=O)CC | -11.1 | -10.8 | >99 |
| CCC=C(O)CC | CCCC(=O)CC | -11.5 | -11.6 | >99 |